**Calculated proton affinities (gas phase, 298.15 K, ±0.02 eV)**

CCc1cc(S)cc(C(F)(F)F)c1

{"ion_formed": "CCc1cc([SH2+])cc(C(F)(F)F)c1", "atom": "S", "proton_affinity_ev": 8.016}

COC(=O)C(N)C(=O)NCCN

{"ion_formed": "COC(=O)C(N)C(=O)NCC[NH3+]", "atom": "N", "proton_affinity_ev": 10.301}
{"ion_formed": "COC(=O)C([NH3+])C(=O)NCCN", "atom": "N", "proton_affinity_ev": 9.972}

CSCC=Cc1cccc(C)c1

{"ion_formed": "C[SH+]CC=Cc1cccc(C)c1", "atom": "S", "proton_affinity_ev": 8.905}

CSC(=CCCl)C1CC1

{"ion_formed": "C[SH+]C(=CCCl)C1CC1", "atom": "S", "proton_affinity_ev": 8.730}

CN=C(C[N+](=O)[O-])OC

{"ion_formed": "CN=C(C[N+](=O)[O-])[OH+]C", "atom": "O", "proton_affinity_ev": 8.007}

CC(=O)CC(C(=O)NCC#N)C(C)C

{"ion_formed": "CC(=O)CC(C(=[OH+])NCC#N)C(C)C", "atom": "O", "proton_affinity_ev": 9.411}

CS(=O)(=O)CO[SiH2]CF

{"ion_formed": "CS(=O)(=[OH+])CO[SiH2]CF", "atom": "O", "proton_affinity_ev": 8.578}
{"ion_formed": "CS(=O)(=O)C[OH+][SiH2]CF", "atom": "O", "proton_affinity_ev": 7.903}

CC(=O)Oc1csc(Br)n1

{"ion_formed": "CC(=O)Oc1csc(Br)[nH+]1", "atom": "N", "proton_affinity_ev": 9.272}
{"ion_formed": "CC(=[OH+])Oc1csc(Br)n1", "atom": "O", "proton_affinity_ev": 8.903}

COCC(=O)C=C(O)S(C)(=O)=O

{"ion_formed": "COCC(=[OH+])C=C(O)S(C)(=O)=O", "atom": "O", "proton_affinity_ev": 8.879}
{"ion_formed": "COCC(=O)C=C(O)S(C)(=O)=[OH+]", "atom": "O", "proton_affinity_ev": 8.335}